Bond strengths, calculated (gas phase, 298.15 K, from a machine-learned potential, ±2 kJ/mol)

**CC(C)C1CC(N)CO1**

bond,radicals formed,bond dissociation enthalpy (kJ/mol)
C-C,C[CH]C + NC1C[CH]OC1,351
C-N,CC(C)C1C[CH]CO1 + [NH2],353
C-C,[CH3] + C[CH]C1CC(N)CO1,374
C-H,CC(C)C1C[C](N)CO1 + [H],384
C-H,CC(C)[C]1CC(N)CO1 + [H],389
C-H,CC(C)C1CC(N)[CH]O1 + [H],393
C-H,C[C](C)C1CC(N)CO1 + [H],408
C-H,CC(C)C1[CH]C(N)CO1 + [H],411
N-H,CC(C)C1CC([NH])CO1 + [H],418
C-H,[CH2]C(C)C1CC(N)CO1 + [H],425

**N#Cc1ccncn1**

bond,radicals formed,bond dissociation enthalpy (kJ/mol)
C-H,N#Cc1c[c]ncn1 + [H],450
C-H,N#Cc1ccn[c]n1 + [H],460
C-H,N#Cc1[c]cncn1 + [H],484
C-C,[C]#N + [c]1ccncn1,516

**C#CCOCOC(C)=O**

bond,radicals formed,bond dissociation enthalpy (kJ/mol)
C-O,C#C[CH2] + CC(=O)OC[O],296
C-H,C#C[CH]OCOC(C)=O + [H],360
C-O,C#CC[O] + [CH2]OC(C)=O,375
C-O,C#CCO[CH2] + CC([O])=O,375
C-C,C#CCOCO[C]=O + [CH3],389
C-O,C#CCOC[O] + C[C]=O,402
C-H,C#CCOCOC([CH2])=O + [H],413
C-H,C#CCO[CH]OC(C)=O + [H],414
C-C,[C]#C + [CH2]OCOC(C)=O,503
C-H,[C]#CCOCOC(C)=O + [H],557

**FC(F)(F)c1ccon1**

bond,radicals formed,bond dissociation enthalpy (kJ/mol)
C-C,F[C](F)F + [c]1ccon1,461
C-H,FC(F)(F)c1c[c]on1 + [H],502
C-H,FC(F)(F)c1[c]con1 + [H],515
C-F,[F] + F[C](F)c1ccon1,525